Computed positions (Å), relaxed positions (Å), forces (eV/Å, ±0.009) and work on the way back, half of force times distance (eV), distorted molecules. Atoms in the order of the SMILES, hydrogens last

COC(=O)OC(=O)CC(=O)O

17
positions, relaxed positions, forces, work
C 0.58 1.41 2.95 0.66 1.30 3.00 5.87 -0.60 2.96 0.34
O 0.53 0.53 1.79 0.39 0.56 1.80 -4.83 2.29 1.16 0.38
C -0.83 0.67 1.38 -0.80 0.80 1.29 -0.09 5.21 0.00 0.34
O -1.71 1.57 1.85 -1.67 1.48 1.74 4.99 -6.33 -2.93 0.55
O -0.84 0.00 0.15 -0.96 0.06 0.13 -2.74 -0.92 2.76 0.11
C -0.25 0.50 -0.93 -0.26 0.50 -0.95 -1.35 0.18 -1.26 0.02
O 0.39 1.51 -0.89 0.37 1.51 -0.96 0.23 -0.30 -0.98 0.03
C -0.65 -0.45 -2.15 -0.45 -0.43 -2.11 22.61 7.42 3.90 2.41
C 0.36 -1.69 -1.92 0.35 -1.70 -1.92 -16.11 2.87 -15.25 0.07
O 1.00 -1.89 -1.13 1.17 -1.88 -1.07 15.03 -2.45 17.10 1.78
O -0.05 -2.74 -2.71 0.03 -2.60 -2.87 -3.47 3.45 -2.29 0.29
H 0.70 2.58 2.93 0.60 2.36 2.80 -0.80 -2.27 -1.10 0.36
H 1.76 1.06 3.36 1.67 1.02 3.29 -3.24 1.19 -0.87 0.15
H -0.07 1.09 3.78 -0.05 1.03 3.77 -0.05 0.20 -0.81 0.00
H -0.14 0.06 -3.01 -0.12 0.06 -3.02 -1.01 -0.33 0.40 -0.01
H -1.41 -0.74 -2.33 -1.50 -0.69 -2.22 -18.02 -6.23 -3.30 0.47
H 0.58 -3.37 -2.63 0.59 -3.37 -2.71 2.98 -3.36 0.51 -0.01

Sum of the work: 7.27 eV. Energy above the relaxed shape: 6.88 eV

CC#C[C@](N)(O)Cc1ccc([N+](=O)[O-])cc1

28
positions, relaxed positions, forces, work
C 0.27 2.77 -2.64 0.28 2.75 -2.68 -0.32 0.00 -1.40 0.03
C 0.66 1.44 -2.22 0.66 1.41 -2.25 -0.25 -0.02 -0.02 0.00
C 0.98 0.32 -1.89 0.99 0.30 -1.91 0.46 -0.78 -0.08 0.01
C 1.34 -1.05 -1.45 1.32 -1.05 -1.44 -0.39 -0.16 0.56 0.01
N 2.51 -1.55 -2.09 2.50 -1.52 -2.11 -0.70 4.65 -2.92 0.10
O 0.26 -1.96 -1.73 0.23 -1.94 -1.74 -2.37 1.72 0.70 0.05
C 1.60 -1.06 0.06 1.60 -1.06 0.07 1.09 0.43 0.43 0.00
C 0.43 -0.67 0.88 0.42 -0.64 0.90 -0.43 1.69 0.93 0.04
C 0.26 0.70 1.29 0.25 0.70 1.25 0.25 -2.10 -1.04 0.02
C -0.86 1.11 1.99 -0.86 1.11 1.98 0.74 3.00 -0.03 0.00
C -1.77 0.20 2.33 -1.80 0.16 2.34 -2.61 -4.16 0.78 0.13
N -3.01 0.58 3.11 -2.98 0.59 3.11 2.75 1.00 -1.26 0.05
O -3.80 -0.27 3.39 -3.80 -0.27 3.41 -1.28 -1.25 0.44 0.00
O -3.07 1.76 3.38 -3.07 1.77 3.40 -0.62 0.82 0.46 0.01
C -1.65 -1.20 2.02 -1.66 -1.18 2.01 0.74 1.74 -0.16 0.01
C -0.53 -1.60 1.27 -0.54 -1.57 1.29 -0.93 2.59 1.05 0.05
H -0.45 2.74 -3.50 -0.44 2.70 -3.49 0.54 -0.19 0.70 0.01
H 1.14 3.31 -2.99 1.14 3.31 -3.02 0.15 0.15 0.01 0.00
H -0.19 3.33 -1.86 -0.18 3.30 -1.85 -0.26 0.29 0.64 0.00
H 2.35 -1.51 -3.11 2.36 -1.49 -3.11 0.35 0.05 1.03 0.00
H 2.65 -2.45 -1.89 2.66 -2.49 -1.86 0.55 -4.34 1.29 0.11
H -0.59 -1.46 -1.42 -0.58 -1.53 -1.44 2.15 -1.50 -0.85 0.07
H 1.89 -2.08 0.33 1.89 -2.08 0.33 0.05 0.11 -0.17 0.00
H 2.48 -0.38 0.25 2.45 -0.40 0.25 -0.83 -0.62 -0.13 0.02
H 0.97 1.40 0.97 0.99 1.43 0.95 0.64 0.63 -0.16 0.02
H -1.03 2.18 2.23 -1.00 2.14 2.26 0.25 -1.14 -0.14 0.02
H -2.41 -1.88 2.36 -2.41 -1.88 2.33 -0.02 -0.05 -0.03 0.00
H -0.42 -2.58 1.02 -0.41 -2.61 1.03 0.28 -2.55 -0.66 0.04

Sum of the work: 0.80 eV. Energy above the relaxed shape: 0.78 eV